# Electron affinities of radicals, computed (isolated molecules, 298.15 K, ±0.5 kcal/mol)

radical	anion	electron affinity (kcal/mol)
CSC1CCN([S])CC1	CSC1CCN([S-])CC1	34.1
N[C](S)C(=O)OCS	N[C-](S)C(=O)OCS	36.1
O=CC[C](O)C(=O)O	O=CC[C-](O)C(=O)O	37.9
C#CC(C)C[CH]C(=O)O	C#CC(C)C[CH-]C(=O)O	44.2
[O]N=C(Cl)CCCl	[O-]N=C(Cl)CCCl	53.9
NC([S])C(=O)OCS	NC([S-])C(=O)OCS	63.2
NC(S)C(=O)OC[S]	NC(S)C(=O)OC[S-]	63.6
[C]#CC(C)CCC(=O)O	[C-]#CC(C)CCC(=O)O	71.3
C#CC(C)CCC([O])=O	C#CC(C)CCC(=O)[O-]	80.7
[O]C(=O)C(O)CC=O	O=CCC(O)C(=O)[O-]	98.1